Tautomeric equilibria (computed, gas phase, 298.15 K, ±0.03 eV):

tautomer A	tautomer B	ΔH (A to B) (eV)	ΔG (A to B) (eV)	B at equilibrium (%)
COC(=O)C1CCCC(Cc2ccccc2)O1	COC(O)=C1CCCC(Cc2ccccc2)O1	1.085	1.074	<1